Proton affinities, computed (gas phase, 298.15 K, from a machine-learned potential, ±0.5 kcal/mol)

CC(=O)CC(Br)C#N

ion formed: atom | proton affinity (kcal/mol)
CC(=O)CC(Br)C#[NH+]: N | 190.9
CC(=[OH+])CC(Br)C#N: O | 188.8

CN(CC(N)=O)N=O

CN(CC(N)=[OH+])N=O: O | 207.7

C#CCOC(C)=N

C#CCOC(C)=[NH2+]: N | 223.5
C#CC[OH+]C(C)=N: O | 182.5

O=CCNC(=O)NCF

O=CCNC(=[OH+])NCF: O | 210.5

N#Cc1ccncc1N

N#Cc1cc[nH+]cc1N: N | 217.1
N#Cc1ccncc1[NH3+]: N | 194.2
[NH+]#Cc1ccncc1N: N | 189.5

OCC=CC(O)C1CC1

OCC=CC([OH2+])C1CC1: O | 210.3

C=C=CP(C)C

C=C=C[PH+](C)C: P | 227.8

NC=CC=CC(F)F

[NH3+]C=CC=CC(F)F: N | 205.8

COc1csc(C#N)n1

COc1csc(C#N)[nH+]1: N | 204.8
COc1csc(C#[NH+])n1: N | 190.1
C[OH+]c1csc(C#N)n1: O | 173.6

CCS(=O)(=O)O

CCS(=O)(O)=[OH+]: O | 184.4
CCS(=O)(=O)[OH2+]: O | 170.2